Calculated reaction thermochemistry (gas phase, 298.15 K, ±3 kJ/mol):

| reaction | heat of reaction (kJ/mol) |
| --- | --- |
| O=C(Cc1ccccc1)OCS + O[N+](=O)[O-] ⇌ O=C(Cc1cccc([N+](=O)[O-])c1)OCS + O | -127 |
| O=C(Cc1ccccc1)OCS + ClCl ⇌ O=C(Cc1ccccc1)OC(S)Cl + Cl | -106 |
| O=C(Cc1ccccc1)OC[N+](=O)[O-] + ClCl ⇌ O=C(Cc1ccccc1Cl)OC[N+](=O)[O-] + Cl | -127 |
| O=C(Cc1ccccc1)OC[N+](=O)[O-] + ClCl ⇌ O=C(Cc1ccc(Cl)cc1)OC[N+](=O)[O-] + Cl | -122 |
| O=C(Cc1ccco1)OCO + O ⇌ O=C(O)Cc1ccco1 + OCO | 15 |
| O=C(Cc1ccco1)OCO + ClCl ⇌ O=C(Cc1cc(Cl)co1)OCO + Cl | -107 |
| O=C(Cc1ccco1)OCOC(F)(F)F + ClCl ⇌ O=C(OCOC(F)(F)F)C(Cl)c1ccco1 + Cl | -100 |
| O=C(Cc1ccco1)OCOC(F)(F)F + O[N+](=O)[O-] ⇌ O=C(Cc1ccc([N+](=O)[O-])o1)OCOC(F)(F)F + O | -106 |
| O=C(Cc1cccs1)OCCCl ⇌ C=COC(=O)Cc1cccs1 + Cl | 59 |
| O=C(Cc1cccs1)OCCCl + C ⇌ CC(=O)OCCCl + Cc1cccs1 | 3 |
| O=C(Cc1ccncc1)OCBr + ClCl ⇌ O=C(OCBr)C(Cl)c1ccncc1 + Cl | -102 |
| O=C(Cc1ccncc1)OCBr + Cl ⇌ O=C(Cc1ccncc1)OCCl + Br | 7 |
| O=C(O)CC(=O)OCBr + N ⇌ NCOC(=O)CC(=O)O + Br | -15 |
| O=C(O)CC(=O)OCBr + CO ⇌ COC(=O)CC(=O)OCBr + O | -22 |
| O=C(O)CC(=O)OCC(F)(F)F + O ⇌ O=C(O)CC(=O)O + OCC(F)(F)F | 7 |
| O=C(O)CC(=O)OCC(F)(F)F + C ⇌ CCOC(=O)CC(=O)O + FC(F)F | 13 |
| O=C(O)CC(=O)OCC1CC1 + C ⇌ CCC(=O)OCC1CC1 + O=CO | 29 |
| O=C(O)CC(=O)OCC1CC1 ⇌ CC(=O)OCC1CC1 + O=C=O | -40 |
| O=C(O)CC(=O)OCCc1ccccc1 ⇌ CC(=O)OCCc1ccccc1 + O=C=O | -37 |
| O=C(O)CC(=O)OCCc1ccccc1 + C ⇌ CCC(=O)O + O=COCCc1ccccc1 | 31 |
| O=C(O)CC(=O)OCS + CO ⇌ COC(=O)CC(=O)OCS + O | -22 |
| O=C(O)CC(=O)OCS + ClCl ⇌ O=C(O)CC(=O)OC(S)Cl + Cl | -104 |
| O=C(O)CCC(=O)OC[N+](=O)[O-] + 3 [H][H] ⇌ NCOC(=O)CCC(=O)O + 2 O | -461 |
| O=C(O)CCC(=O)OC[N+](=O)[O-] + C ⇌ CCCC(=O)O + O=COC[N+](=O)[O-] | 50 |